**Computed conformers (isolated molecules, atoms numbered as in the SMILES, hydrogens last, ±0.1 kcal/mol)**

**NS(=O)(=O)[C@H]1CC[C@@H]([N+](=O)[O-])SC1**

conformer: shape | ΔE (kcal/mol)
1: H14-N1-S2-O3 -3°; N1-S2-C5-C6 -62°; C7-C8-N9-O10 90°; S2 on C5 equatorial; N9 on C8 axial | 0.00
2: H14-N1-S2-O3 7°; N1-S2-C5-C6 176°; C7-C8-N9-O10 -84°; S2 on C5 equatorial; N9 on C8 axial | 0.59
3: H14-N1-S2-O3 126°; N1-S2-C5-C6 65°; C7-C8-N9-O10 -84°; S2 on C5 equatorial; N9 on C8 axial | 0.74
4: H14-N1-S2-O3 -128°; N1-S2-C5-C6 -180°; C7-C8-N9-O10 -116° | 3.53
5: H14-N1-S2-O3 0°; N1-S2-C5-C6 -60°; C7-C8-N9-O10 -123° | 3.53

**CCCOC(=O)/C=C/C(F)(F)F**

1: C1-C2-C3-O4 64°; C2-C3-O4-C5 -179°; C3-O4-C5-O6 0°; O4-C5-C7-C8 180°; C7-C8-C9-F10 0° | 0.00
2: C1-C2-C3-O4 -177°; C2-C3-O4-C5 -84°; C3-O4-C5-O6 -1°; O4-C5-C7-C8 179°; C7-C8-C9-F10 0° | 0.07
3: C1-C2-C3-O4 180°; C2-C3-O4-C5 180°; C3-O4-C5-O6 0°; O4-C5-C7-C8 -180°; C7-C8-C9-F10 -121° | 0.11
4: C1-C2-C3-O4 -59°; C2-C3-O4-C5 -83°; C3-O4-C5-O6 -1°; O4-C5-C7-C8 179°; C7-C8-C9-F10 -121° | 0.16
5: C1-C2-C3-O4 64°; C2-C3-O4-C5 -179°; C3-O4-C5-O6 0°; O4-C5-C7-C8 0°; C7-C8-C9-F10 121° | 0.56

**CCCOC(=O)/C=C\C(F)(F)F**

1: C1-C2-C3-O4 -63°; C2-C3-O4-C5 -178°; C3-O4-C5-O6 -3°; O4-C5-C7-C8 -30°; C7-C8-C9-F10 -46° | 0.00
2: C1-C2-C3-O4 -178°; C2-C3-O4-C5 -81°; C3-O4-C5-O6 -5°; O4-C5-C7-C8 -39°; C7-C8-C9-F10 -160° | 0.26
3: C1-C2-C3-O4 64°; C2-C3-O4-C5 -179°; C3-O4-C5-O6 0°; O4-C5-C7-C8 -180°; C7-C8-C9-F10 -180° | 0.45
4: C1-C2-C3-O4 -180°; C2-C3-O4-C5 179°; C3-O4-C5-O6 0°; O4-C5-C7-C8 -180°; C7-C8-C9-F10 -62° | 0.54

**CC(=O)NCOC(=O)NCS**

1: C1-C2-N4-C5 -172°; C2-N4-C5-O6 88°; N4-C5-O6-C7 68°; C5-O6-C7-O8 0°; O6-C7-N9-C10 -170° | 0.00
2: C1-C2-N4-C5 173°; C2-N4-C5-O6 -90°; N4-C5-O6-C7 -69°; C5-O6-C7-O8 0°; O6-C7-N9-C10 169° | 0.01
3: C1-C2-N4-C5 -177°; C2-N4-C5-O6 90°; N4-C5-O6-C7 69°; C5-O6-C7-O8 -2°; O6-C7-N9-C10 169° | 0.06
4: C1-C2-N4-C5 -176°; C2-N4-C5-O6 86°; N4-C5-O6-C7 -179°; C5-O6-C7-O8 -3°; O6-C7-N9-C10 -168° | 3.33
5: C1-C2-N4-C5 177°; C2-N4-C5-O6 -86°; N4-C5-O6-C7 -173°; C5-O6-C7-O8 3°; O6-C7-N9-C10 170° | 3.34

**CN(C)[C@H](N)C(=O)NCc1ccc(N)cc1**

1: C1-N2-C4-N5 54°; N2-C4-N5-H24 107°; N2-C4-C6-O7 142°; C4-C6-N8-C9 171°; C6-N8-C9-C10 -85°; hydrogen bond N5-H···O7 2.12 Å | 0.00
2: C1-N2-C4-N5 54°; N2-C4-N5-H24 -135°; N2-C4-C6-O7 144°; C4-C6-N8-C9 178°; C6-N8-C9-C10 161°; hydrogen bond N5-H···O7 2.12 Å | 1.38
3: C1-N2-C4-N5 -163°; N2-C4-N5-H24 47°; N2-C4-C6-O7 -75°; C4-C6-N8-C9 -166°; C6-N8-C9-C10 81° | 2.15
4: C1-N2-C4-N5 -53°; N2-C4-N5-H24 -73°; N2-C4-C6-O7 -144°; C4-C6-N8-C9 -172°; C6-N8-C9-C10 85° | 2.48
5: C1-N2-C4-N5 -171°; N2-C4-N5-H24 173°; N2-C4-C6-O7 -154°; C4-C6-N8-C9 165°; C6-N8-C9-C10 -87° | 3.08

**C#C[C@H]1CN[C@H](Nc2nnc(NO)c(C#N)n2)C1**

1: N5-C6-N7-C8 67°; C6-N7-C8-N9 -8°; N10-C11-N12-O13 -125°; C11-N12-O13-H27 -119° | 0.00
2: N5-C6-N7-C8 -45°; C6-N7-C8-N9 158°; N10-C11-N12-O13 126°; C11-N12-O13-H27 118° | 0.52
3: N5-C6-N7-C8 -55°; C6-N7-C8-N9 -23°; N10-C11-N12-O13 -125°; C11-N12-O13-H27 -118° | 1.23
4: N5-C6-N7-C8 -64°; C6-N7-C8-N9 -2°; N10-C11-N12-O13 -125°; C11-N12-O13-H27 -119° | 1.29
5: N5-C6-N7-C8 -66°; C6-N7-C8-N9 180°; N10-C11-N12-O13 -127°; C11-N12-O13-H27 -119° | 2.00